Conformers (calculated, isolated molecules, atoms numbered as in the SMILES, hydrogens last, from a machine-learned potential, ±0.1 kcal/mol)

c1ccc2c(c1)CCC[C@@H](CN[C@@H]1CC[C@H]3CCOC[C@H]3N1)CC2:

| conformer | shape | energy above the lowest (kcal/mol) |
| --- | --- | --- |
| 1 | C9-C10-C11-N12 -169°; C10-C11-N12-C13 91°; C11-N12-C13-C14 -162°; N12 on C13 equatorial; C17 on C16 equatorial; C20 on C21 axial; C15 on C16 axial; N22 on C21 equatorial | 0.00 |
| 2 | C9-C10-C11-N12 -174°; C10-C11-N12-C13 100°; C11-N12-C13-C14 -64° | 0.55 |
| 3 | C9-C10-C11-N12 -90°; C10-C11-N12-C13 57°; C11-N12-C13-C14 -169° | 2.28 |
| 4 | C9-C10-C11-N12 -56°; C10-C11-N12-C13 -173°; C11-N12-C13-C14 -75° | 4.72 |
| 5 | C9-C10-C11-N12 -57°; C10-C11-N12-C13 -177°; C11-N12-C13-C14 -69° | 6.23 |

c1ccc2c(c1)CCC[C@@H](CN[C@H]1CC[C@@H]3CCOC[C@@H]3N1)CC2:

| conformer | shape | energy above the lowest (kcal/mol) |
| --- | --- | --- |
| 1 | C9-C10-C11-N12 -178°; C10-C11-N12-C13 54°; C11-N12-C13-C14 64°; N12 on C13 equatorial; C17 on C16 equatorial; C20 on C21 axial; C15 on C16 axial; N22 on C21 equatorial | 0.00 |
| 2 | C9-C10-C11-N12 -166°; C10-C11-N12-C13 -172°; C11-N12-C13-C14 175°; N12 on C13 equatorial; C17 on C16 equatorial; C20 on C21 axial; C15 on C16 axial; N22 on C21 equatorial | 1.11 |
| 3 | C9-C10-C11-N12 -57°; C10-C11-N12-C13 -174°; C11-N12-C13-C14 174°; N12 on C13 equatorial; C17 on C16 equatorial; C20 on C21 axial; C15 on C16 axial; N22 on C21 equatorial | 1.76 |
| 4 | C9-C10-C11-N12 -166°; C10-C11-N12-C13 -165°; C11-N12-C13-C14 -47°; N12 on C13 equatorial; C17 on C16 equatorial; C20 on C21 axial; C15 on C16 axial; N22 on C21 equatorial | 2.42 |
| 5 | C9-C10-C11-N12 64°; C10-C11-N12-C13 -169°; C11-N12-C13-C14 178°; N12 on C13 equatorial; C17 on C16 equatorial; C20 on C21 axial; C15 on C16 axial; N22 on C21 equatorial | 3.20 |

c1ccc2c(c1)CCC[C@@H](CN[C@H]1CC[C@@H]3CCOC[C@H]3N1)CC2:

| conformer | shape | energy above the lowest (kcal/mol) |
| --- | --- | --- |
| 1 | C9-C10-C11-N12 -59°; C10-C11-N12-C13 -172°; C11-N12-C13-C14 -180°; N12 on C13 equatorial; C17 on C16 equatorial; C20 on C21 equatorial; C15 on C16 equatorial; N22 on C21 equatorial | 0.00 |
| 2 | C9-C10-C11-N12 -58°; C10-C11-N12-C13 -71°; C11-N12-C13-C14 -177°; N12 on C13 equatorial; C17 on C16 equatorial; C20 on C21 equatorial; C15 on C16 equatorial; N22 on C21 equatorial | 0.49 |
| 3 | C9-C10-C11-N12 86°; C10-C11-N12-C13 -74°; C11-N12-C13-C14 -176°; N12 on C13 equatorial; C17 on C16 equatorial; C20 on C21 equatorial; C15 on C16 equatorial; N22 on C21 equatorial | 1.17 |
| 4 | C9-C10-C11-N12 -177°; C10-C11-N12-C13 75°; C11-N12-C13-C14 168°; N12 on C13 equatorial; C17 on C16 equatorial; C20 on C21 equatorial; C15 on C16 equatorial; N22 on C21 equatorial | 1.36 |
| 5 | C9-C10-C11-N12 -160°; C10-C11-N12-C13 -168°; C11-N12-C13-C14 -60°; N12 on C13 equatorial; C17 on C16 equatorial; C20 on C21 equatorial; C15 on C16 equatorial; N22 on C21 equatorial | 3.36 |